Calculated isomers of C13H19F3N4O3 (gas phase, 298.15 K, machine-learned potential, ±0.3 kcal/mol):

isomer,enthalpy above the lowest of these (kcal/mol)
CCO[C@H]1C[C@@H](Oc2ncc(NC)cc2OC(F)(F)F)NCN1,1.0
CCO[C@H]1C[C@H](Oc2ncc(NC)cc2OC(F)(F)F)NCN1,0.0